**Reaction energies, calculated (gas phase, 298.15 K, machine-learned potential, ±0.02 eV)**

reaction,type,reaction enthalpy (eV),Gibbs energy of reaction (eV),log10 K
O=P(O)(O)CO + ClCl → O=P(O)(O)C(O)Cl + Cl,chlorination of a saturated carbon,-1.339,-1.278,21.6
O=P(O)(O)CS + ClCl → O=P(O)(O)C(S)Cl + Cl,chlorination of a saturated carbon,-1.059,-1.016,17.2